# Tautomers (calculated, gas phase, 298.15 K, ±0.02 eV)

tautomer A,tautomer B,ΔH (A to B) (eV),ΔG (A to B) (eV),B at equilibrium (%)
NCCC=NC=C(O)O,NCCC=NCC(=O)O,-0.679,-0.692,>99
C#CC1CCCC(N=C(C)O)O1,C#CC1CCCC(NC(C)=O)O1,-0.435,-0.455,>99
C#CC1CCCC(NC(=C)O)O1,C#CC1CCCC(NC(C)=O)O1,-1.028,-1.033,>99
C=C(O)ON1CCN(OC)CC1,CON1CCN(OC(C)=O)CC1,-0.936,-0.978,>99